# Conformers, computed (gas phase, atoms numbered as in the SMILES, hydrogens last, ±0.004 eV)

## C#C[C@@H]1NCC[C@@H]1C=O

conformer: shape | ΔE (eV)
1: C6-C7-C8-O9 11° | 0.000
2: C6-C7-C8-O9 24° | 0.032

## C#C[C@@H]1NCC[C@H]1F

1: differs in other angles | 0.000
2: differs in other angles | 0.015
3: differs in other angles | 0.022
4: differs in other angles | 0.054